Conformers, calculated (gas phase, atoms numbered as in the SMILES, hydrogens last, ±0.1 kcal/mol)

C=C[C@H](C=O)C[C@@H](C=C)N(C)C:

| conformer | shape | relative energy (kcal/mol) |
| --- | --- | --- |
| 1 | C1-C2-C3-C4 -121°; C2-C3-C4-O5 -65°; C2-C3-C6-C7 -167°; C3-C6-C7-C8 179°; C6-C7-C8-C9 -126° | 0.00 |
| 2 | C1-C2-C3-C4 -120°; C2-C3-C4-O5 -66°; C2-C3-C6-C7 -167°; C3-C6-C7-C8 180°; C6-C7-C8-C9 2° | 0.84 |
| 3 | C1-C2-C3-C4 -112°; C2-C3-C4-O5 -123°; C2-C3-C6-C7 -64°; C3-C6-C7-C8 178°; C6-C7-C8-C9 3° | 1.52 |
| 4 | C1-C2-C3-C4 -108°; C2-C3-C4-O5 -106°; C2-C3-C6-C7 -179°; C3-C6-C7-C8 49°; C6-C7-C8-C9 -113° | 1.86 |
| 5 | C1-C2-C3-C4 25°; C2-C3-C4-O5 -114°; C2-C3-C6-C7 -170°; C3-C6-C7-C8 55°; C6-C7-C8-C9 -112° | 2.43 |

Cc1cc(C(C)(C)C)ncc1CC(=O)c1cnc[nH]1:

| conformer | shape | relative energy (kcal/mol) |
| --- | --- | --- |
| 1 | C3-C4-C5-C6 -1°; C10-C11-C12-C13 -122°; C11-C12-C13-O14 -137°; C12-C13-C15-C16 -3° | 0.00 |
| 2 | C3-C4-C5-C6 120°; C10-C11-C12-C13 -106°; C11-C12-C13-O14 -1°; C12-C13-C15-C16 1° | 0.40 |
| 3 | C3-C4-C5-C6 -118°; C10-C11-C12-C13 -107°; C11-C12-C13-O14 5°; C12-C13-C15-C16 2° | 0.45 |
| 4 | C3-C4-C5-C6 -56°; C10-C11-C12-C13 -119°; C11-C12-C13-O14 -142°; C12-C13-C15-C16 -4° | 0.82 |
| 5 | C3-C4-C5-C6 120°; C10-C11-C12-C13 50°; C11-C12-C13-O14 -118°; C12-C13-C15-C16 -1° | 1.33 |

c1ccc2c(CCC3COC3)cccc2c1:

| conformer | shape | relative energy (kcal/mol) |
| --- | --- | --- |
| 1 | C4-C5-C6-C7 76°; C5-C6-C7-C8 60°; C6-C7-C8-C9 -178° | 0.00 |
| 2 | C4-C5-C6-C7 76°; C5-C6-C7-C8 61°; C6-C7-C8-C9 167° | 0.52 |
| 3 | C4-C5-C6-C7 -78°; C5-C6-C7-C8 178°; C6-C7-C8-C9 -73° | 0.74 |
| 4 | C4-C5-C6-C7 -79°; C5-C6-C7-C8 -180°; C6-C7-C8-C9 69° | 0.87 |

O=[N+]([O-])c1ccc(C/N=C/C(F)F)cc1:

| conformer | shape | relative energy (kcal/mol) |
| --- | --- | --- |
| 1 | O1-N2-C4-C5 -179°; C6-C7-C8-N9 -52°; C7-C8-N9-C10 -124°; N9-C10-C11-F12 -123° | 0.00 |
| 2 | O1-N2-C4-C5 -179°; C6-C7-C8-N9 -115°; C7-C8-N9-C10 121°; N9-C10-C11-F12 122° | 0.09 |
| 3 | O1-N2-C4-C5 178°; C6-C7-C8-N9 -2°; C7-C8-N9-C10 128°; N9-C10-C11-F12 120° | 0.19 |
| 4 | O1-N2-C4-C5 178°; C6-C7-C8-N9 -44°; C7-C8-N9-C10 120°; N9-C10-C11-F12 119° | 0.33 |
| 5 | O1-N2-C4-C5 -1°; C6-C7-C8-N9 -111°; C7-C8-N9-C10 -119°; N9-C10-C11-F12 122° | 0.40 |